Conformers of O=C1OC[C@H]([SiH3])[C@@H]1Br, computed (gas phase, atoms numbered as in the SMILES, hydrogens last, ±0.1 kcal/mol)

conformer	shape	energy above the lowest (kcal/mol)
1	differs in other angles	0.00
2	differs in other angles	2.51